**Geometry, calculated (gas phase, Å, at the energy minimum)**

27
C10H16O
H -0.771 3.110 -1.220
C -1.916 2.008 0.293
C -1.216 0.755 -0.276
C 0.110 1.475 -0.055
H -0.338 -3.150 0.753
H -0.333 3.652 0.418
C -0.040 -1.380 -0.510
H 1.901 -1.080 -1.377
H 0.975 1.048 -1.973
C -0.662 2.805 -0.179
O 1.896 -0.763 0.664
H 0.965 -3.294 -0.430
H -2.105 -1.211 0.102
H 0.383 1.347 0.996
C 1.209 0.908 -0.915
H 1.007 -1.786 2.201
H -1.408 0.736 -1.356
C -1.174 -0.658 0.245
H -2.888 2.287 -0.106
H 2.327 -2.646 1.396
H 2.191 1.345 -0.726
C 1.280 -0.590 -0.615
C 0.460 -2.608 0.249
H -0.392 -1.641 -1.510
H -1.962 1.976 1.381
H -0.962 -0.644 1.318
C 1.464 -2.000 1.233

Structure: C1C[C@H]2C[C@H]3CC[C@@H]3C[C@H]2O1

27
C10H16O
H -2.239 0.626 -3.232
H 0.381 -2.421 -1.006
H -2.314 1.628 -1.107
H 1.669 0.518 0.933
H 1.721 0.097 3.365
H 1.262 -2.662 2.454
C -1.322 1.703 -1.555
C -1.246 0.884 -2.860
C 0.998 -0.409 2.730
H -1.349 0.846 1.218
C 0.586 -1.407 -0.657
H -0.516 -1.548 1.162
H -0.706 1.408 -3.647
C 1.442 -1.700 1.980
H 0.704 1.306 -0.999
C 0.493 -1.252 0.849
H -1.102 2.756 -1.716
C -0.477 -0.440 -1.156
H 2.487 -1.628 1.679
O -0.517 -0.316 -2.566
H -0.189 2.177 1.154
H -1.456 -0.799 -0.796
C -0.297 1.001 -0.673
H 1.567 -1.104 -1.029
C 0.705 0.183 1.335
C -0.363 1.144 0.849
H 0.080 -0.588 3.290

Structure: C1C[C@H]2C[C@H]3CC[C@@H]3C[C@@H]2O1

27
C11H12N2O2
C -2.982 -2.370 -0.882
H -1.754 0.786 -0.987
H 1.543 2.698 1.789
O 3.622 4.010 1.407
C 2.834 2.285 0.097
N -4.102 -3.099 -1.276
C 0.369 -0.101 0.536
N 3.472 3.588 0.269
H 3.686 1.563 1.987
H 3.165 0.242 0.822
C 3.055 1.258 1.167
H -0.109 -2.694 0.884
C 0.531 1.227 0.522
H -2.027 -4.018 0.107
H 1.149 -0.707 0.988
C 1.723 1.923 1.055
H -3.663 -0.528 -1.755
C -1.966 -2.965 -0.135
H -4.580 -2.729 -2.081
H -0.244 1.868 0.117
C -2.883 -1.005 -1.176
C -0.781 -0.849 0.025
C -1.803 -0.264 -0.732
H 2.774 2.010 -0.942
C -0.886 -2.213 0.303
O 3.807 4.175 -0.749
H -3.950 -4.089 -1.358

Structure: Nc1ccc(/C=C/[C@H]2C[C@@H]2[N+](=O)[O-])cc1

27
C11H12N2O2
H 1.779 0.028 -0.243
C 1.645 0.151 -1.309
C 0.598 -0.704 -1.907
H -2.598 -0.910 4.547
N -1.916 -0.268 4.179
C -0.448 -1.207 -1.234
C 2.855 0.540 -2.103
C -1.369 -1.956 0.942
C -1.072 0.556 2.060
C -0.821 -0.934 0.160
N 0.985 2.127 -2.784
O 0.401 3.169 -2.517
C -1.594 -0.478 2.838
C -1.740 -1.741 2.259
H 0.722 -0.973 -2.947
H 2.064 2.345 -1.000
H -2.149 0.684 4.406
H -2.149 -2.554 2.846
O 0.864 1.502 -3.826
C 1.861 1.594 -1.744
H -1.501 -2.939 0.509
H -0.974 1.547 2.485
H -1.086 -1.907 -1.762
C -0.695 0.330 0.744
H 3.813 0.592 -1.611
H 2.860 0.244 -3.141
H -0.335 1.160 0.152

Structure: Nc1ccc(/C=C\[C@H]2C[C@H]2[N+](=O)[O-])cc1

27
C11H12N2O2
H -2.445 -1.395 -3.901
C -1.126 -0.424 -1.911
H -1.404 -2.632 -4.297
C 1.961 -0.186 0.270
H 2.564 0.718 2.051
H -2.044 0.124 -2.087
H -0.619 0.849 3.979
O -1.677 3.442 1.368
N -1.457 2.397 1.965
C -0.060 2.092 2.262
H 2.176 -2.313 -1.330
H 1.131 1.410 3.971
C 0.976 -0.642 -0.717
H -0.441 0.956 -0.443
H 0.583 2.914 1.999
C 0.380 0.661 2.020
C 1.717 0.417 1.444
C 1.246 -1.781 -1.483
N -1.794 -2.079 -3.553
C 0.234 1.186 3.413
C -0.860 -1.579 -2.648
C 0.344 -2.252 -2.424
H -0.423 0.020 1.683
H 2.998 -0.381 0.022
C -0.223 0.035 -0.965
O -2.309 1.587 2.302
H 0.571 -3.146 -2.990

Structure: Nc1ccc(/C=C\[C@H]2C[C@@H]2[N+](=O)[O-])cc1

30
C11H15NO3
C 0.194 -2.012 -0.662
H -1.218 0.767 1.428
C -0.354 3.087 -0.895
C -2.187 -2.329 0.279
H -2.607 -2.358 -0.728
H 2.442 1.177 -0.738
C 1.215 -0.434 1.060
C 0.936 2.625 -1.168
H 1.453 -3.328 0.857
C -1.122 2.400 0.044
H 0.478 -2.693 -1.467
C 1.432 1.504 -0.520
C -0.759 -2.778 0.231
H 1.551 3.151 -1.887
N -0.879 4.179 -1.590
H -0.185 4.823 -1.932
H -2.762 -2.968 0.942
C -0.619 1.275 0.687
H -1.613 4.664 -1.101
O 0.310 -0.878 2.057
H -2.120 2.751 0.276
H 2.183 -0.202 1.517
H 2.163 -1.184 -0.702
O -0.370 -3.756 0.848
O 2.112 -2.631 0.725
H -0.298 -1.148 -1.106
C 0.661 0.804 0.409
H 0.715 -1.650 2.464
H -2.224 -1.294 0.616
C 1.471 -1.562 0.054

Structure: CC(=O)C[C@H](O)[C@H](O)c1ccc(N)cc1